Isomers, computed (gas phase, 298.15 K, ±0.9 kJ/mol):

C7H11NO2

| isomer | enthalpy above the lowest of these (kJ/mol) |
| --- | --- |
| C=C[C@@H]1CCC[C@H]1[N+](=O)[O-] | 0 |
| C=C[C@@H]1CCC[C@@H]1[N+](=O)[O-] | 2 |

C13H16O

| isomer | enthalpy above the lowest of these (kJ/mol) |
| --- | --- |
| Cc1ccc([C@@H]2CC[C@H](C=O)C2)cc1 | 0 |
| Cc1ccc([C@@H]2CC[C@@H](C=O)C2)cc1 | 2 |